Computed conformers (gas phase, atoms numbered as in the SMILES, hydrogens last, machine-learned potential, ±0.1 kcal/mol)

CC(=O)O[C@H](O)CC(=O)CO

| conformer | shape | energy above the lowest (kcal/mol) |
| --- | --- | --- |
| 1 | C1-C2-O4-C5 -177°; C2-O4-C5-O6 -67°; O4-C5-O6-H16 72°; O4-C5-C7-C8 -58°; C5-C7-C8-O9 -61°; hydrogen bond O6-H···O3 2.16 Å; hydrogen bond O11-H···O9 2.04 Å | 0.00 |
| 2 | C1-C2-O4-C5 -176°; C2-O4-C5-O6 -68°; O4-C5-O6-H16 72°; O4-C5-C7-C8 -61°; C5-C7-C8-O9 -46°; hydrogen bond O6-H···O3 2.17 Å; hydrogen bond O11-H···O9 2.04 Å | 0.00 |
| 3 | C1-C2-O4-C5 -176°; C2-O4-C5-O6 -67°; O4-C5-O6-H16 71°; O4-C5-C7-C8 -64°; C5-C7-C8-O9 -37°; hydrogen bond O6-H···O3 2.15 Å; hydrogen bond O11-H···O9 2.04 Å | 0.02 |
| 4 | C1-C2-O4-C5 -177°; C2-O4-C5-O6 -66°; O4-C5-O6-H16 72°; O4-C5-C7-C8 -176°; C5-C7-C8-O9 69°; hydrogen bond O6-H···O3 2.15 Å; hydrogen bond O11-H···O9 2.05 Å | 0.06 |
| 5 | C1-C2-O4-C5 180°; C2-O4-C5-O6 -65°; O4-C5-O6-H16 70°; O4-C5-C7-C8 49°; C5-C7-C8-O9 -129°; hydrogen bond O6-H···O3 2.14 Å; hydrogen bond O11-H···O9 2.01 Å | 1.15 |

C=C[C@H](S/C=C/OC)C(N)=O

| conformer | shape | energy above the lowest (kcal/mol) |
| --- | --- | --- |
| 1 | C1-C2-C3-S4 -113°; C2-C3-S4-C5 -175°; C3-S4-C5-C6 116°; C5-C6-O7-C8 3°; C2-C3-C9-N10 66° | 0.00 |
| 2 | C1-C2-C3-S4 -17°; C2-C3-S4-C5 -70°; C3-S4-C5-C6 -118°; C5-C6-O7-C8 -3°; C2-C3-C9-N10 -178° | 0.02 |
| 3 | C1-C2-C3-S4 -109°; C2-C3-S4-C5 -68°; C3-S4-C5-C6 110°; C5-C6-O7-C8 3°; C2-C3-C9-N10 -167° | 0.05 |
| 4 | C1-C2-C3-S4 -102°; C2-C3-S4-C5 71°; C3-S4-C5-C6 -102°; C5-C6-O7-C8 -2°; C2-C3-C9-N10 175° | 0.44 |
| 5 | C1-C2-C3-S4 -123°; C2-C3-S4-C5 -76°; C3-S4-C5-C6 111°; C5-C6-O7-C8 1°; C2-C3-C9-N10 -29° | 1.41 |